# Deprotonation enthalpies (calculated, gas phase, 298.15 K, machine-learned potential, ±2 kJ/mol)

## CC(=O)CC(O)C(O)c1ccc(N)cc1

ion formed	atom	deprotonation enthalpy (kJ/mol)
CC(=O)[CH-]C(O)C(O)c1ccc(N)cc1	C	1457.4
[CH2-]C(=O)CC(O)C(O)c1ccc(N)cc1	C	1469.7
CC(=O)CC(O)C([O-])c1ccc(N)cc1	O	1478.7
CC(=O)CC([O-])C(O)c1ccc(N)cc1	O	1485.4
CC(=O)CC(O)C(O)c1ccc([NH-])cc1	N	1494.3

## CCC(C)(C)OC(C)=O

ion formed	atom	deprotonation enthalpy (kJ/mol)
[CH2-]C(=O)OC(C)(C)CC	C	1554.8

## CN(C)C1CC(S(C)(=O)=O)CO1

ion formed	atom	deprotonation enthalpy (kJ/mol)
[CH2-]S(=O)(=O)C1COC(N(C)C)C1	C	1512.0
CN(C)C1C[C-](S(C)(=O)=O)CO1	C	1516.8

## CCc1ccc2c(OC(C)=O)c[nH]c2c1

ion formed	atom	deprotonation enthalpy (kJ/mol)
CCc1ccc2c(OC(C)=O)c[n-]c2c1	N	1437.4
[CH2-]C(=O)Oc1c[nH]c2cc(CC)ccc12	C	1525.6